Bond strengths (calculated, gas phase, 298.15 K, some bonds left out, machine-learned potential, ±2 kJ/mol)

Cc1cscc1CN:

bond: radicals formed | bond dissociation enthalpy (kJ/mol)
C-C: methyl radical, [CH3] + NCc1[c]csc1 | 444.1
C-C: Cc1[c]csc1 + [CH2]N | 410.6
C-N: [CH2]c1cscc1C + amino radical, [NH2] | 306.3
C-H: [CH2]c1cscc1CN + hydrogen atom, [H] | 376.6
C-H: Cc1[c]scc1CN + hydrogen atom, [H] | 491.5
C-H: Cc1cs[c]c1CN + hydrogen atom, [H] | 491.3
C-H: Cc1cscc1[CH]N + hydrogen atom, [H] | 338.2
N-H: Cc1cscc1C[NH] + hydrogen atom, [H] | 420.7

N#CC1COCC1C(F)(F)[N+](=O)[O-]:

C-C: [C]#N + O=[N+]([O-])C(F)(F)C1[CH]COC1 | 483.6
C-C: N#CC1[CH]COC1 + O=[N+]([O-])[C](F)F | 401.9
C-F: N#CC1COCC1[C](F)[N+](=O)[O-] + fluorine atom, [F] | 487.6
C-H: N#C[C]1COCC1C(F)(F)[N+](=O)[O-] + hydrogen atom, [H] | 386.7
C-H: N#CC1[CH]OCC1C(F)(F)[N+](=O)[O-] + hydrogen atom, [H] | 402.2
C-H: N#CC1CO[CH]C1C(F)(F)[N+](=O)[O-] + hydrogen atom, [H] | 402.8
C-H: N#CC1COC[C]1C(F)(F)[N+](=O)[O-] + hydrogen atom, [H] | 419.1

CC(=O)OC=CCOC(C)=O:

C-C: methyl radical, [CH3] + CC(=O)OCC=CO[C]=O | 398.0
C-O: acetyl radical, C[C]=O + CC(=O)OCC=C[O] | 313.1
C-O: CC([O])=O + [CH]=CCOC(C)=O | 421.2
C-C: [CH]=COC(C)=O + [CH2]OC(C)=O | 429.1
C-O: [CH2]C=COC(C)=O + CC([O])=O | 303.5
C-O: CC(=O)OC=CC[O] + acetyl radical, C[C]=O | 420.4
C-C: CC(=O)OC=CCO[C]=O + methyl radical, [CH3] | 393.4
C-H: [CH2]C(=O)OC=CCOC(C)=O + hydrogen atom, [H] | 411.2
C-H: CC(=O)O[C]=CCOC(C)=O + hydrogen atom, [H] | 465.6
C-H: CC(=O)OC=[C]COC(C)=O + hydrogen atom, [H] | 471.7
C-H: CC(=O)O[CH]C=COC(C)=O + hydrogen atom, [H] | 365.3
C-H: [CH2]C(=O)OCC=COC(C)=O + hydrogen atom, [H] | 412.3

CCc1ccc2nc(C(C)=O)[nH]c2c1:

C-C: methyl radical, [CH3] + [CH2]c1ccc2nc(C(C)=O)[nH]c2c1 | 321.0
C-C: ethyl radical, [CH2]C + CC(=O)c1nc2cc[c]cc2[nH]1 | 429.3
C-C: CCc1ccc2n[c][nH]c2c1 + acetyl radical, C[C]=O | 440.4
C-C: CCc1ccc2nc([C]=O)[nH]c2c1 + methyl radical, [CH3] | 380.4
C-H: [CH2]Cc1ccc2nc(C(C)=O)[nH]c2c1 + hydrogen atom, [H] | 426.1
C-H: C[CH]c1ccc2nc(C(C)=O)[nH]c2c1 + hydrogen atom, [H] | 361.3
C-H: CCc1[c]cc2nc(C(C)=O)[nH]c2c1 + hydrogen atom, [H] | 472.6
C-H: CCc1c[c]c2nc(C(C)=O)[nH]c2c1 + hydrogen atom, [H] | 479.1
C-H: [CH2]C(=O)c1nc2ccc(CC)cc2[nH]1 + hydrogen atom, [H] | 399.2
N-H: CCc1ccc2c(c1)[N]C(C(C)=O)=N2 + hydrogen atom, [H] | 436.4
C-H: CCc1[c]c2[nH]c(C(C)=O)nc2cc1 + hydrogen atom, [H] | 476.1

O=C(OCO)C(O)C1CC1:

C-O: O=[C]C(O)C1CC1 + [O]CO | 421.4
C-O: [CH2]OC(=O)C(O)C1CC1 + hydroxyl radical, [OH] | 421.9
C-C: O=[C]OCO + O[CH]C1CC1 | 376.7
C-O: O=C([CH]C1CC1)OCO + hydroxyl radical, [OH] | 360.4
C-C: O=C([CH]O)OCO + [CH]1CC1 | 354.6
C-H: O=C(O[CH]O)C(O)C1CC1 + hydrogen atom, [H] | 412.1
O-H: [O]COC(=O)C(O)C1CC1 + hydrogen atom, [H] | 449.6
C-H: O=C(OCO)[C](O)C1CC1 + hydrogen atom, [H] | 334.1
O-H: [O]C(C(=O)OCO)C1CC1 + hydrogen atom, [H] | 462.3
C-H: O=C(OCO)C(O)[C]1CC1 + hydrogen atom, [H] | 454.2
C-H: O=C(OCO)C(O)C1[CH]C1 + hydrogen atom, [H] | 456.4

CP(C)CC(O)C(O)CCl:

C-P: methyl radical, [CH3] + C[P]CC(O)C(O)CCl | 312.3
C-P: C[P]C + [CH2]C(O)C(O)CCl | 310.3
C-C: [CH2]P(C)C + O[CH]C(O)CCl | 340.5
C-O: CP(C)C[CH]C(O)CCl + hydroxyl radical, [OH] | 401.1
C-C: CP(C)C[CH]O + O[CH]CCl | 344.8
C-O: CP(C)CC(O)[CH]CCl + hydroxyl radical, [OH] | 403.0
C-C: CP(C)CC(O)[CH]O + [CH2]Cl | 357.0
C-Cl: [CH2]C(O)C(O)CP(C)C + chlorine atom, [Cl] | 356.9
C-H: [CH2]P(C)CC(O)C(O)CCl + hydrogen atom, [H] | 409.1
C-H: CP(C)[CH]C(O)C(O)CCl + hydrogen atom, [H] | 399.6
C-H: CP(C)C[C](O)C(O)CCl + hydrogen atom, [H] | 389.5
O-H: CP(C)CC([O])C(O)CCl + hydrogen atom, [H] | 451.2
C-H: CP(C)CC(O)[C](O)CCl + hydrogen atom, [H] | 383.5
C-H: CP(C)CC(O)C(O)[CH]Cl + hydrogen atom, [H] | 411.9